Reaction energies, computed (gas phase, 298.15 K, ±3 kJ/mol)

| reaction | type | heat of reaction (kJ/mol) | ΔG (kJ/mol) |
| --- | --- | --- | --- |
| CCc1ccnc(C=O)c1 + methylamine (CN) ⇌ CCc1ccnc(C=NC)c1 + water (O) | imine formation with methylamine | -25 | -20 |
| CCc1ccnc(CN)c1 + chlorine (ClCl) ⇌ CCc1cc(CN)ncc1Cl + hydrogen chloride (Cl) | chlorination of the aromatic ring | -122 | -119 |